Reaction energies (computed, isolated molecules, 298.15 K, machine-learned potential, ±0.7 kcal/mol)

reaction: heat of reaction (kcal/mol); ΔG (kcal/mol)
- CNC(=O)CS(C)=O + ClCl ⇌ CS(=O)CC(=O)NCCl + Cl: -28.7; -27.7
- CNC(=O)C[N+](=O)[O-] + O ⇌ CN + O=C(O)C[N+](=O)[O-]: 10.5; 9.7
- CNC(=O)Cc1ccc(C#N)cc1 + O ⇌ CNC(=O)Cc1ccc(C(N)=O)cc1: -18.0; -6.5
- CNC(=O)Cc1ccc(C(F)(F)F)cc1 + ClCl ⇌ CNC(=O)Cc1ccc(C(F)(F)F)c(Cl)c1 + Cl: -25.6; -24.9
- CNC(=O)Cc1ccc(Cl)cc1 + C ⇌ CNC(C)=O + Cc1ccc(Cl)cc1: 2.9; -0.8
- CNC(=O)Cc1ccc(OC)cc1 + ClCl ⇌ CNC(=O)C(Cl)c1ccc(OC)cc1 + Cl: -27.3; -26.5
- CNC(=O)Cc1ccc([N+](=O)[O-])cc1 + O[N+](=O)[O-] ⇌ CNC(=O)Cc1ccc([N+](=O)[O-])c([N+](=O)[O-])c1 + O: -19.5; -17.8
- CNC(=O)Cc1ccccc1 + ClCl ⇌ CNC(=O)Cc1ccccc1Cl + Cl: -29.5; -28.6
- CNC(=O)Cc1ccco1 + O[N+](=O)[O-] ⇌ CNC(=O)Cc1cc([N+](=O)[O-])co1 + O: -26.3; -24.9
- COC(=O)CC(=O)NCBr + N ⇌ COC(=O)CC(=O)NCN + Br: 1.6; 2.2
- COC(=O)CC(=O)NCC#N + C ⇌ CC(=O)NCC#N + COC(C)=O: 2.7; -1.2
- COC(=O)CC(=O)NCC(=O)O + C ⇌ CCC(=O)OC + O=CNCC(=O)O: 7.9; 4.1